Computed bond lengths and angles of C(=N\C1CC1)/N1CS[C@H]2CCCC[C@@H]2C1 (gas phase, atoms numbered as in the SMILES, hydrogens last)

bond: length (Å)
- C1=N2: 1.272
- N2-C3: 1.424
- C3-C4: 1.502
- C4-C5: 1.504
- C1-N6: 1.379
- N6-C7: 1.437
- C7-S8: 1.824
- S8-C9: 1.818
- C9-C10: 1.524
- C10-C11: 1.526
- C11-C12: 1.525
- C12-C13: 1.524
- C13-C14: 1.527
- C14-C15: 1.526
- C5-C3: 1.501
- C15-N6: 1.454
- C14-C9: 1.529

angle: value (degrees)
- N2-C1-N6: 123.2
- C1-N2-C3: 116.6
- N2-C3-C4: 117.0
- N2-C3-C5: 116.6
- C4-C3-C5: 60.1
- C3-C4-C5: 59.9
- C4-C5-C3: 60.0
- C1-N6-C7: 116.9
- C1-N6-C15: 117.3
- C7-N6-C15: 114.0
- N6-C7-S8: 113.3
- C7-S8-C9: 97.0
- S8-C9-C10: 108.3
- S8-C9-C14: 112.1